# Proton affinities, computed (gas phase, 298.15 K, machine-learned potential, ±2 kJ/mol)

## O=C(O)c1ccc(Cl)nc1

{"ion_formed": "O=C(O)c1ccc(Cl)[nH+]c1", "atom": "N", "proton_affinity_kj_per_mol": 885.5}
{"ion_formed": "OC(=[OH+])c1ccc(Cl)nc1", "atom": "O", "proton_affinity_kj_per_mol": 790.7}

## ClC1CCCN1

{"ion_formed": "ClC1CCC[NH2+]1", "atom": "N", "proton_affinity_kj_per_mol": 894.7}

## CC(C)(C)N1CCC(C(=O)OCCN)N1

{"ion_formed": "CC(C)(C)[NH+]1CCC(C(=O)OCCN)N1", "atom": "N", "proton_affinity_kj_per_mol": 1008.8}
{"ion_formed": "CC(C)(C)N1CCC(C(=O)OCCN)[NH2+]1", "atom": "N", "proton_affinity_kj_per_mol": 979.8}
{"ion_formed": "CC(C)(C)N1CCC(C(=O)OCC[NH3+])N1", "atom": "N", "proton_affinity_kj_per_mol": 967.4}

## CS(=O)(=O)OCc1ccco1

{"ion_formed": "CS(=O)(=[OH+])OCc1ccco1", "atom": "O", "proton_affinity_kj_per_mol": 827.4}
{"ion_formed": "CS(=O)(=O)[OH+]Cc1ccco1", "atom": "O", "proton_affinity_kj_per_mol": 756.7}

## CC(C)(C)c1ccnc(S(C)(=O)=O)n1

{"ion_formed": "CC(C)(C)c1ccnc(S(C)(=O)=O)[nH+]1", "atom": "N", "proton_affinity_kj_per_mol": 910.3}
{"ion_formed": "CC(C)(C)c1cc[nH+]c(S(C)(=O)=O)n1", "atom": "N", "proton_affinity_kj_per_mol": 904.7}
{"ion_formed": "CC(C)(C)c1ccnc(S(C)(=O)=[OH+])n1", "atom": "O", "proton_affinity_kj_per_mol": 852.8}

## CSC1=CC(=O)OC1=O

{"ion_formed": "CSC1=CC(=[OH+])OC1=O", "atom": "O", "proton_affinity_kj_per_mol": 810.6}
{"ion_formed": "CSC1=CC(=O)OC1=[OH+]", "atom": "O", "proton_affinity_kj_per_mol": 783.4}
{"ion_formed": "C[SH+]C1=CC(=O)OC1=O", "atom": "S", "proton_affinity_kj_per_mol": 741.2}

## CC#CCC(=N)c1ccccc1

{"ion_formed": "CC#CCC(=[NH2+])c1ccccc1", "atom": "N", "proton_affinity_kj_per_mol": 970.6}

## CCc1ncccc1C(F)(F)F

{"ion_formed": "CCc1[nH+]cccc1C(F)(F)F", "atom": "N", "proton_affinity_kj_per_mol": 919.6}